Electron affinities of radicals (calculated, isolated molecules, 298.15 K, from a machine-learned potential, ±1.9 kJ/mol)

{"radical": "[NH]NC1CCCSC1", "anion": "[NH-]NC1CCCSC1", "electron_affinity_kj_per_mol": 28}
{"radical": "N[N]C1CCCSC1", "anion": "N[N-]C1CCCSC1", "electron_affinity_kj_per_mol": 39}
{"radical": "COCC=CC(=O)[CH]N", "anion": "COCC=CC(=O)[CH-]N", "electron_affinity_kj_per_mol": 127}
{"radical": "COCC=CC(=O)C[NH]", "anion": "COCC=CC(=O)C[NH-]", "electron_affinity_kj_per_mol": 151}
{"radical": "[C]#CC(C)=C=O", "anion": "[C-]#CC(C)=C=O", "electron_affinity_kj_per_mol": 263}